Isomers, computed (gas phase, 298.15 K):

C9H17FN2O2 (±1 kJ/mol)

isomer	relative enthalpy (kJ/mol)
CCO[C@@]1(F)C[C@H](/C=N\O)N(CC)C1	4.2
CCO[C@@]1(F)C[C@@H](/C=N\O)N(CC)C1	3.2
CCO[C@@]1(F)C[C@H](/C=N/O)N(CC)C1	2.0
CCO[C@@]1(F)C[C@@H](/C=N/O)N(CC)C1	0.0

C16H24N4O2S2 (±1.4 kJ/mol)

isomer	relative enthalpy (kJ/mol)
NC(=O)[C@@]1(CO)CN[C@@H]2S[C@H]3CNCC[C@]3(CCc3cncs3)[C@H]21	61.4
NC(=O)[C@@]1(CO)CN[C@@H]2S[C@H]3CNCC[C@@]3(CCc3cncs3)[C@H]21	35.1
NC(=O)[C@@]1(CO)CN[C@@H]2S[C@H]3CNCC[C@]3(CCc3cncs3)[C@@H]21	25.8
NC(=O)[C@@]1(CO)CN[C@@H]2S[C@H]3CNCC[C@@]3(CCc3cncs3)[C@@H]21	0.0

C18H22N4S2 (±1.4 kJ/mol)

isomer	relative enthalpy (kJ/mol)
c1cnc2cc(CS[C@@]34CCCC[C@]35SCC[C@H]5NN4)ccc2n1	185.3
c1cnc2cc(CS[C@@]34CCCC[C@@]35SCC[C@@H]5NN4)ccc2n1	53.7
c1cnc2cc(CS[C@@]34CCCC[C@@]35SCC[C@H]5NN4)ccc2n1	6.0
c1cnc2cc(CS[C@@]34CCCC[C@]35SCC[C@@H]5NN4)ccc2n1	0.0

C7H10O2 (±0.8 kJ/mol)

isomer	relative enthalpy (kJ/mol)
CC(=O)/C=C\C=C/CO	17.2
CC(=O)/C=C/C=C\CO	7.7
CC(=O)/C=C\C=C\CO	7.1
CC(=O)/C=C/C=C/CO	0.0

C10H8BrF3O (±1 kJ/mol)

isomer	relative enthalpy (kJ/mol)
O[C@@H](Br)/C=C\c1ccc(C(F)(F)F)cc1	6.1
O[C@@H](Br)/C=C/c1ccc(C(F)(F)F)cc1	0.0

C12H14O3S (±3 kJ/mol)

isomer	relative enthalpy (kJ/mol)
C[S@@](=O)CC(=O)C(=O)CCc1ccccc1	28.5
Cc1ccc(CC(=O)C(=O)C[S@@](C)=O)cc1	20.5
COc1ccc(CC(=O)C(=O)CSC)cc1	1.4
CS(=O)(=O)C/C=C/C(=O)Cc1ccccc1	0.0

C11H17N3O2 (±3 kJ/mol)

isomer	relative enthalpy (kJ/mol)
CNc1ccc(C(C)(C)C[N+](=O)[O-])cc1N	201.4
COC(=O)[C@@H]1CCc2c(nnn2C(C)C)C1	0.0

C19H34N2O (±4 kJ/mol)

isomer	relative enthalpy (kJ/mol)
CN(C)[C@@H]1C[C@H]2CC[C@@]2(NC[C@H]2CC[C@@H]3CCOCC[C@H]32)C1	199.5
CN(C)[C@@H]1CC[C@H]2CCCN(C(=O)CC3(C)CCCCC3)[C@H]21	0.0